Electron affinities of radicals, calculated (isolated molecules, 298.15 K, machine-learned potential, ±2 kJ/mol)

{"radical": "N#Cc1cccc([N]CS)c1", "anion": "N#Cc1cccc([N-]CS)c1", "electron_affinity_kj_per_mol": 249.4}
{"radical": "N#Cc1cccc(NC[S])c1", "anion": "N#Cc1cccc(NC[S-])c1", "electron_affinity_kj_per_mol": 269.0}